## Bond lengths and angles, computed (isolated molecules, atoms numbered as in the SMILES, hydrogens last)

### C/C(N)=C/N

{"bond": "C1-C2", "length_angstrom": 1.491}
{"bond": "C2-N3", "length_angstrom": 1.404}
{"bond": "C2=C4", "length_angstrom": 1.338}
{"bond": "C4-N5", "length_angstrom": 1.424}
{"bond": "C1-H6", "length_angstrom": 1.091}
{"bond": "C1-H7", "length_angstrom": 1.092}
{"bond": "C1-H8", "length_angstrom": 1.087}
{"bond": "N3-H9", "length_angstrom": 1.012}
{"bond": "N3-H10", "length_angstrom": 1.008}
{"bond": "C4-H11", "length_angstrom": 1.080}
{"bond": "N5-H12", "length_angstrom": 1.007}
{"bond": "N5-H13", "length_angstrom": 1.012}

{"angle": "C1-C2-N3", "value_degrees": 116.1}
{"angle": "C1-C2-C4", "value_degrees": 123.3}
{"angle": "N3-C2-C4", "value_degrees": 120.5}
{"angle": "C2-C4-N5", "value_degrees": 120.5}

### C/C(N)=C\[N+](=O)[O-]

{"bond": "C1-C2", "length_angstrom": 1.497}
{"bond": "C2-N3", "length_angstrom": 1.367}
{"bond": "C2=C4", "length_angstrom": 1.353}
{"bond": "C4-N5", "length_angstrom": 1.422}
{"bond": "N5=O6", "length_angstrom": 1.229}
{"bond": "N5-O7", "length_angstrom": 1.230}
{"bond": "C1-H8", "length_angstrom": 1.088}
{"bond": "C1-H9", "length_angstrom": 1.086}
{"bond": "C1-H10", "length_angstrom": 1.086}
{"bond": "N3-H11", "length_angstrom": 1.004}
{"bond": "N3-H12", "length_angstrom": 1.002}
{"bond": "C4-H13", "length_angstrom": 1.076}

{"angle": "C1-C2-N3", "value_degrees": 114.8}
{"angle": "C1-C2-C4", "value_degrees": 126.2}
{"angle": "N3-C2-C4", "value_degrees": 118.9}
{"angle": "C2-C4-N5", "value_degrees": 124.2}
{"angle": "C4-N5-O6", "value_degrees": 116.1}
{"angle": "C4-N5-O7", "value_degrees": 120.1}
{"angle": "O6-N5-O7", "value_degrees": 123.8}

### C/C(O)=C/C(C)C

{"bond": "C1-C2", "length_angstrom": 1.490}
{"bond": "C2-O3", "length_angstrom": 1.370}
{"bond": "C2=C4", "length_angstrom": 1.337}
{"bond": "C4-C5", "length_angstrom": 1.500}
{"bond": "C5-C6", "length_angstrom": 1.528}
{"bond": "C5-C7", "length_angstrom": 1.528}
{"bond": "C1-H8", "length_angstrom": 1.090}
{"bond": "C1-H9", "length_angstrom": 1.090}
{"bond": "C1-H10", "length_angstrom": 1.086}
{"bond": "O3-H11", "length_angstrom": 0.960}
{"bond": "C4-H12", "length_angstrom": 1.083}
{"bond": "C5-H13", "length_angstrom": 1.096}
{"bond": "C6-H14", "length_angstrom": 1.091}
{"bond": "C6-H15", "length_angstrom": 1.089}
{"bond": "C6-H16", "length_angstrom": 1.090}
{"bond": "C7-H17", "length_angstrom": 1.091}
{"bond": "C7-H18", "length_angstrom": 1.090}
{"bond": "C7-H19", "length_angstrom": 1.089}

{"angle": "C1-C2-O3", "value_degrees": 110.6}
{"angle": "C1-C2-C4", "value_degrees": 124.8}
{"angle": "O3-C2-C4", "value_degrees": 124.6}
{"angle": "C2-C4-C5", "value_degrees": 127.1}
{"angle": "C4-C5-C6", "value_degrees": 110.6}
{"angle": "C4-C5-C7", "value_degrees": 110.6}
{"angle": "C6-C5-C7", "value_degrees": 110.5}

### C/C(O)=C\C(C)C

{"bond": "C1-C2", "length_angstrom": 1.490}
{"bond": "C2-O3", "length_angstrom": 1.374}
{"bond": "C2=C4", "length_angstrom": 1.336}
{"bond": "C4-C5", "length_angstrom": 1.500}
{"bond": "C5-C6", "length_angstrom": 1.528}
{"bond": "C5-C7", "length_angstrom": 1.528}
{"bond": "C1-H8", "length_angstrom": 1.090}
{"bond": "C1-H9", "length_angstrom": 1.085}
{"bond": "C1-H10", "length_angstrom": 1.090}
{"bond": "O3-H11", "length_angstrom": 0.960}
{"bond": "C4-H12", "length_angstrom": 1.089}
{"bond": "C5-H13", "length_angstrom": 1.091}
{"bond": "C6-H14", "length_angstrom": 1.089}
{"bond": "C6-H15", "length_angstrom": 1.090}
{"bond": "C6-H16", "length_angstrom": 1.092}
{"bond": "C7-H17", "length_angstrom": 1.092}
{"bond": "C7-H18", "length_angstrom": 1.089}
{"bond": "C7-H19", "length_angstrom": 1.091}

{"angle": "C1-C2-O3", "value_degrees": 109.7}
{"angle": "C1-C2-C4", "value_degrees": 128.0}
{"angle": "O3-C2-C4", "value_degrees": 122.3}
{"angle": "C2-C4-C5", "value_degrees": 127.5}
{"angle": "C4-C5-C6", "value_degrees": 110.4}
{"angle": "C4-C5-C7", "value_degrees": 110.6}
{"angle": "C6-C5-C7", "value_degrees": 110.2}